Reaction enthalpies from bond strengths (computed, isolated molecules, 298.15 K, bond dissociation enthalpies in kJ/mol, from a machine-learned potential, ±2 kJ/mol):

N#Cc1csc(C#N)n1 + [H][H] -> C#N + N#Cc1nccs1: ΔH -27 kJ/mol
  broken: C-C in N#Cc1csc(C#N)n1 549, H-H in [H][H] 435
  formed: C-H in C#N 528, C-H in N#Cc1nccs1 483

N#CN1CCC(S)C1 + C -> CSC1CCN(C#N)C1 + [H][H]: ΔH 58 kJ/mol
  broken: S-H in N#CN1CCC(S)C1 368, C-H in C 438
  formed: S-C in CSC1CCN(C#N)C1 313, H-H in [H][H] 435

FC(F)(F)OC1CCC1 + OO -> OC1CC(OC(F)(F)F)C1 + O: ΔH -270 kJ/mol
  broken: C-H in FC(F)(F)OC1CCC1 422, O-O in OO 210
  formed: C-O in OC1CC(OC(F)(F)F)C1 406, H-O in O 496